Reaction energies, computed (isolated molecules, 298.15 K, machine-learned potential, ±0.8 kcal/mol)

reaction: type | ΔH (kcal/mol) | ΔG (kcal/mol)
- CNS(=O)(=O)c1cccc(C#N)c1 + water (O) -> CNS(=O)(=O)c1cccc(C(N)=O)c1: addition of water to the C≡N bond | -20.0 | -8.3